Calculated bond dissociation enthalpy by substituent (gas phase, 298.15 K, machine-learned potential, ±0.03 eV):

substituent: molecule, product, bond dissociation enthalpy (eV)
acetoxy: CSc1ccc2c(OC(C)=O)c[nH]c2c1, CSc1ccc2c(OC(C)=O)[c][nH]c2c1 + [H], 5.207
chloro: CSc1ccc2c(Cl)c[nH]c2c1, CSc1ccc2c(Cl)[c][nH]c2c1 + [H], 5.244
methoxycarbonyl: COC(=O)c1c[nH]c2cc(SC)ccc12, COC(=O)c1[c][nH]c2cc(SC)ccc12 + [H], 5.223
fluoro: CSc1ccc2c(F)c[nH]c2c1, CSc1ccc2c(F)[c][nH]c2c1 + [H], 5.246
carbamoyl: CSc1ccc2c(C(N)=O)c[nH]c2c1, CSc1ccc2c(C(N)=O)[c][nH]c2c1 + [H], 5.143
methylthio: CSc1ccc2c(SC)c[nH]c2c1, CSc1ccc2c(SC)[c][nH]c2c1 + [H], 5.208
bromo: CSc1ccc2c(Br)c[nH]c2c1, CSc1ccc2c(Br)[c][nH]c2c1 + [H], 5.240
hydroxymethyl: CSc1ccc2c(CO)c[nH]c2c1, CSc1ccc2c(CO)[c][nH]c2c1 + [H], 5.172
dimethylamino: CSc1ccc2c(N(C)C)c[nH]c2c1, CSc1ccc2c(N(C)C)[c][nH]c2c1 + [H], 4.756
methylsulfonyl: CSc1ccc2c(S(C)(=O)=O)c[nH]c2c1, CSc1ccc2c(S(C)(=O)=O)[c][nH]c2c1 + [H], 5.270
acetamido: CSc1ccc2c(NC(C)=O)c[nH]c2c1, CSc1ccc2c(NC(C)=O)[c][nH]c2c1 + [H], 4.989
hydroxy: CSc1ccc2c(O)c[nH]c2c1, CSc1ccc2c(O)[c][nH]c2c1 + [H], 4.833